## Electron affinities of radicals, calculated (isolated molecules, 298.15 K, ±2 kJ/mol)

{"radical": "[S]c1nccs1", "anion": "[S-]c1nccs1", "electron_affinity_kj_per_mol": 263.0}
{"radical": "[CH2]C(=O)C=NOC(C)=O", "anion": "[CH2-]C(=O)C=NOC(C)=O", "electron_affinity_kj_per_mol": 240.6}
{"radical": "[CH2]C(=O)ON=CC(C)=O", "anion": "[CH2-]C(=O)ON=CC(C)=O", "electron_affinity_kj_per_mol": 234.0}
{"radical": "N#C[CH]CC(CC=O)C1CO1", "anion": "N#C[CH-]CC(CC=O)C1CO1", "electron_affinity_kj_per_mol": 172.1}
{"radical": "N#CCCC([CH]C=O)C1CO1", "anion": "N#CCCC([CH-]C=O)C1CO1", "electron_affinity_kj_per_mol": 247.3}
{"radical": "CN([CH]C=O)C=CC(F)F", "anion": "CN(C=CC(F)F)[CH-]C=O", "electron_affinity_kj_per_mol": 195.4}
{"radical": "[C]#CCC=CC(OC=C)OC(F)(F)F", "anion": "[C-]#CCC=CC(OC=C)OC(F)(F)F", "electron_affinity_kj_per_mol": 316.3}
{"radical": "[O]CC=COCB(O)O", "anion": "[O-]CC=COCB(O)O", "electron_affinity_kj_per_mol": 190.8}
{"radical": "[O]B(O)COC=CCO", "anion": "[O-]B(O)COC=CCO", "electron_affinity_kj_per_mol": 365.6}